# Electron affinities of radicals (computed, gas phase, 298.15 K, ±0.7 kcal/mol)

radical: anion; electron affinity (kcal/mol)
- CC1=C(B(O)O)c2c(C)cnc(C(F)(F)Cl)c2[N]1: Cc1[n-]c2c(C(F)(F)Cl)ncc(C)c2c1B(O)O; 79.9
- Cc1[nH]c2c(C(F)(F)Cl)ncc(C)c2c1B([O])O: Cc1[nH]c2c(C(F)(F)Cl)ncc(C)c2c1B([O-])O; 82.6